Conformers of CC[C@@H](C[C@H]1CO1)C(=O)O (calculated, gas phase, atoms numbered as in the SMILES, hydrogens last, ±0.4 kJ/mol)

conformer,shape,energy above the lowest (kJ/mol)
1,C1-C2-C3-C4 62°; C2-C3-C4-C5 53°; C3-C4-C5-C6 -153°; C2-C3-C8-O9 -118°; C3-C8-O10-H22 -180°,0.00
2,C1-C2-C3-C4 -59°; C2-C3-C4-C5 -57°; C3-C4-C5-C6 -135°; C2-C3-C8-O9 -116°; C3-C8-O10-H22 -179°,1.39
3,C1-C2-C3-C4 179°; C2-C3-C4-C5 -63°; C3-C4-C5-C6 -137°; C2-C3-C8-O9 -45°; C3-C8-O10-H22 177°,1.48
4,C1-C2-C3-C4 172°; C2-C3-C4-C5 55°; C3-C4-C5-C6 -154°; C2-C3-C8-O9 -32°; C3-C8-O10-H22 177°,1.49
5,C1-C2-C3-C4 176°; C2-C3-C4-C5 -65°; C3-C4-C5-C6 100°; C2-C3-C8-O9 -33°; C3-C8-O10-H22 176°,2.50